Bonds broken and formed, computed (isolated molecules, 298.15 K, bond dissociation enthalpies in kcal/mol, ±0.5 kcal/mol)

COc1ncc(C(C)C)cn1 + hydrogen sulfide, S -> methanethiol, CS + CCc1cnc(OC)nc1: ΔH 5.6 kcal/mol
  broken: C-C in COc1ncc(C(C)C)cn1 77.2, S-H in hydrogen sulfide, S 90.9
  formed: C-S in methanethiol, CS 74.4, C-H in CCc1cnc(OC)nc1 88.1